Computed acidities (gas phase, 298.15 K, from a machine-learned potential, ±0.03 eV):

**CN(CO)C1CCCC1**

ion formed	atom	deprotonation enthalpy (eV)
CN(C[O-])C1CCCC1	O	16.040

**CN(CO)c1cnc[nH]1**

ion formed	atom	deprotonation enthalpy (eV)
CN(CO)c1cnc[n-]1	N	14.877

**CN(CO)c1cnon1**

ion formed	atom	deprotonation enthalpy (eV)
CN(C[O-])c1cnon1	O	15.334

**CN(CO)c1nncs1**

ion formed	atom	deprotonation enthalpy (eV)
CN(C[O-])c1nncs1	O	15.381

**CN(COC(F)(F)F)c1cnc(C=NO)[nH]1**

ion formed	atom	deprotonation enthalpy (eV)
CN(COC(F)(F)F)c1cnc(C=NO)[n-]1	N	14.543

**CN(COc1nc[nH]n1)c1cccc(C#N)c1**

ion formed	atom	deprotonation enthalpy (eV)
CN(COc1nc[n-]n1)c1cccc(C#N)c1	N	14.478

**CN(CS(N)(=O)=O)c1ccccn1**

ion formed	atom	deprotonation enthalpy (eV)
CN(CS([NH-])(=O)=O)c1ccccn1	N	14.903
CN([CH-]S(N)(=O)=O)c1ccccn1	C	15.785

**CN(CS)c1nc(OC(F)(F)F)nc(NN)c1Nc1ccn[nH]1**

ion formed	atom	deprotonation enthalpy (eV)
CN(C[S-])c1nc(OC(F)(F)F)nc(NN)c1Nc1ccn[nH]1	S	13.788
CN(CS)c1nc(OC(F)(F)F)nc([N-]N)c1Nc1ccn[nH]1	N	14.108
CN(CS)c1nc(OC(F)(F)F)nc(NN)c1[N-]c1ccn[nH]1	N	14.299
CN(CS)c1nc(OC(F)(F)F)nc(NN)c1Nc1ccn[n-]1	N	14.469

**CN(CSC(C#N)P(C)CC(O)C1CCCC1)c1nccnn1**

ion formed	atom	deprotonation enthalpy (eV)
CN(CS[C-](C#N)P(C)CC(O)C1CCCC1)c1nccnn1	C	14.546

**CN(C[N+](=O)[O-])C1CCCC1C(F)(F)F**

ion formed	atom	deprotonation enthalpy (eV)
CN([CH-][N+](=O)[O-])C1CCCC1C(F)(F)F	C	15.201